# Conformers of C=C(C)[C@H](O)[C@H](O)COC(C)=O (calculated, isolated molecules, atoms numbered as in the SMILES, hydrogens last, machine-learned potential, ±0.4 kJ/mol)

conformer: shape | energy above the lowest (kJ/mol)
1: C1-C2-C4-O5 0°; C2-C4-O5-H19 -172°; C2-C4-C6-O7 179°; C4-C6-O7-H21 -166°; C4-C6-C8-O9 176°; hydrogen bond O5-H···O7 2.19 Å | 0.00
2: C1-C2-C4-O5 -111°; C2-C4-O5-H19 53°; C2-C4-C6-O7 -52°; C4-C6-O7-H21 -142°; C4-C6-C8-O9 61°; hydrogen bond O7-H···O12 2.00 Å | 3.82
3: C1-C2-C4-O5 -110°; C2-C4-O5-H19 51°; C2-C4-C6-O7 -51°; C4-C6-O7-H21 -157°; C4-C6-C8-O9 -151°; hydrogen bond O7-H···O12 1.88 Å | 3.85
4: C1-C2-C4-O5 -156°; C2-C4-O5-H19 -172°; C2-C4-C6-O7 178°; C4-C6-O7-H21 -169°; C4-C6-C8-O9 174°; hydrogen bond O5-H···O7 2.20 Å | 5.79
5: C1-C2-C4-O5 7°; C2-C4-O5-H19 69°; C2-C4-C6-O7 -172°; C4-C6-O7-H21 -71°; C4-C6-C8-O9 178° | 7.26